Torsional energies, computed (gas phase, the rest relaxed at each angle, atoms numbered as in the SMILES, hydrogens last, from a machine-learned potential, ±0.4 kJ/mol)

CC#C/C=C(/C)O:

| C4-C5-O7-H15 angle (degrees) | energy (kJ/mol) |
| --- | --- |
| -165 | 23 |
| -150 | 26 |
| -135 | 29 |
| -120 | 33 |
| -105 | 36 |
| -90 | 37 |
| -75 | 33 |
| -60 | 26 |
| -45 | 17 |
| -30 | 9 |
| -15 | 2 |
| 0 | 0 |
| 15 | 2 |
| 30 | 9 |
| 45 | 17 |
| 60 | 26 |
| 75 | 33 |
| 90 | 37 |
| 105 | 36 |
| 120 | 33 |
| 135 | 29 |
| 150 | 26 |
| 165 | 23 |
| 180 | 22 |

C[Si](C)(C)c1c[nH]c(=O)nc1N:

| C1-Si2-C5-C6 angle (degrees) | energy (kJ/mol) |
| --- | --- |
| -165 | 6 |
| -150 | 3 |
| -135 | 1 |
| -120 | 0 |
| -105 | 0 |
| -90 | 3 |
| -75 | 6 |
| -60 | 7 |
| -45 | 6 |
| -30 | 3 |
| -15 | 0 |
| 0 | 0 |
| 15 | 0 |
| 30 | 3 |
| 45 | 6 |
| 60 | 7 |
| 75 | 6 |
| 90 | 3 |
| 105 | 0 |
| 120 | 0 |
| 135 | 1 |
| 150 | 3 |
| 165 | 6 |
| 180 | 7 |

C[S@@](=O)/C=N/N:

| C1-S2-C4-N5 angle (degrees) | energy (kJ/mol) |
| --- | --- |
| -165 | 15 |
| -150 | 14 |
| -135 | 13 |
| -120 | 13 |
| -105 | 14 |
| -90 | 16 |
| -75 | 17 |
| -60 | 16 |
| -45 | 13 |
| -30 | 10 |
| -15 | 7 |
| 0 | 5 |
| 15 | 3 |
| 30 | 3 |
| 45 | 3 |
| 60 | 3 |
| 75 | 2 |
| 90 | 1 |
| 105 | 0 |
| 120 | 0 |
| 135 | 1 |
| 150 | 4 |
| 165 | 8 |
| 180 | 12 |

Fc1ccc([C@@H]2CCC=C[C@@H]2F)cc1:

| C4-C5-C6-C7 angle (degrees) | energy (kJ/mol) |
| --- | --- |
| -165 | 2 |
| -150 | 1 |
| -135 | 0 |
| -120 | 0 |
| -105 | 3 |
| -90 | 5 |
| -75 | 6 |
| -60 | 7 |
| -45 | 9 |
| -30 | 12 |
| -15 | 10 |
| 0 | 6 |
| 15 | 3 |
| 30 | 1 |
| 45 | 0 |
| 60 | 1 |
| 75 | 3 |
| 90 | 5 |
| 105 | 6 |
| 120 | 6 |
| 135 | 8 |
| 150 | 11 |
| 165 | 10 |
| 180 | 6 |

N#Cc1ccc([C@@H]2NC(=O)NC2=O)cc1:

| C5-C6-C7-N8 angle (degrees) | energy (kJ/mol) |
| --- | --- |
| -165 | 0 |
| -150 | 1 |
| -135 | 3 |
| -120 | 4 |
| -105 | 6 |
| -90 | 8 |
| -75 | 9 |
| -60 | 10 |
| -45 | 10 |
| -30 | 7 |
| -15 | 3 |
| 0 | 1 |
| 15 | 0 |
| 30 | 1 |
| 45 | 2 |
| 60 | 4 |
| 75 | 6 |
| 90 | 8 |
| 105 | 9 |
| 120 | 10 |
| 135 | 11 |
| 150 | 8 |
| 165 | 4 |
| 180 | 1 |